Conformers (computed, isolated molecules, atoms numbered as in the SMILES, hydrogens last, ±0.4 kJ/mol)

c1nc2cc(S[C@@H]3CCSCN3)nnc2o1

| conformer | shape | relative energy (kJ/mol) |
| --- | --- | --- |
| 1 | C4-C5-S6-C7 -151°; C5-S6-C7-C8 -167°; S6 on C7 equatorial | 0.0 |
| 2 | C4-C5-S6-C7 -170°; C5-S6-C7-C8 67°; S6 on C7 equatorial; hydrogen bond N12-H···N13 2.22 Å | 0.7 |
| 3 | C4-C5-S6-C7 -12°; C5-S6-C7-C8 -163°; S6 on C7 equatorial | 2.3 |
| 4 | C4-C5-S6-C7 173°; C5-S6-C7-C8 -165°; S6 on C7 equatorial; hydrogen bond N12-H···N13 2.29 Å | 3.5 |

c1nc2cc(Sc3ccc4c5c(ccc4c3)CCC5)ccc2o1

| conformer | shape | relative energy (kJ/mol) |
| --- | --- | --- |
| 1 | C4-C5-S6-C7 135°; C5-S6-C7-C8 -47° | 0.0 |
| 2 | C4-C5-S6-C7 -137°; C5-S6-C7-C8 55° | 0.1 |
| 3 | C4-C5-S6-C7 36°; C5-S6-C7-C8 55° | 0.3 |
| 4 | C4-C5-S6-C7 103°; C5-S6-C7-C8 165° | 0.3 |
| 5 | C4-C5-S6-C7 14°; C5-S6-C7-C8 76° | 0.8 |

c1nc2ccc(NC[C@@H]3CCC[C@H]4CCCC[C@@H]4OC3)cc2o1

| conformer | shape | relative energy (kJ/mol) |
| --- | --- | --- |
| 1 | C5-C6-N7-C8 167°; C6-N7-C8-C9 -176°; N7-C8-C9-C10 -66°; C12 on C13 equatorial; O19 on C18 equatorial | 0.0 |
| 2 | C5-C6-N7-C8 -152°; C6-N7-C8-C9 76°; N7-C8-C9-C10 56°; C12 on C13 equatorial; O19 on C18 equatorial | 1.6 |
| 3 | C5-C6-N7-C8 -158°; C6-N7-C8-C9 62°; N7-C8-C9-C10 -180°; C12 on C13 equatorial; O19 on C18 equatorial | 2.6 |
| 4 | C5-C6-N7-C8 30°; C6-N7-C8-C9 58°; N7-C8-C9-C10 177°; C12 on C13 equatorial; O19 on C18 equatorial | 5.4 |
| 5 | C5-C6-N7-C8 -21°; C6-N7-C8-C9 -173°; N7-C8-C9-C10 57°; C12 on C13 equatorial; O19 on C18 equatorial | 8.5 |